Isomers, computed (gas phase, 298.15 K)

C6H9BrO (±0.18 kcal/mol):

{"isomer": "C=C[C@H](Br)C[C@@H]1CO1", "enthalpy_above_the_lowest_of_these_kcal_per_mol": 0.0}
{"isomer": "C=C[C@H](Br)C[C@H]1CO1", "enthalpy_above_the_lowest_of_these_kcal_per_mol": 0.2}

C6H9NO2 (±0.4 kcal/mol):

{"isomer": "N/C=C\\[C@H]1C[C@@H]1C(=O)O", "enthalpy_above_the_lowest_of_these_kcal_per_mol": 0.0}
{"isomer": "N[C@H]1C[C@@H]1/C=C/C(=O)O", "enthalpy_above_the_lowest_of_these_kcal_per_mol": 3.9}
{"isomer": "C=C(C)[C@H]1C[C@@H]1[N+](=O)[O-]", "enthalpy_above_the_lowest_of_these_kcal_per_mol": 75.2}
{"isomer": "CC(=O)N[C@H]1C[C@H]1C=O", "enthalpy_above_the_lowest_of_these_kcal_per_mol": 0.2}
{"isomer": "C/C=C/[C@H]1C[C@@H]1[N+](=O)[O-]", "enthalpy_above_the_lowest_of_these_kcal_per_mol": 76.5}
{"isomer": "NC(=O)[C@H]1C[C@@H]1[C@@H]1CO1", "enthalpy_above_the_lowest_of_these_kcal_per_mol": 17.7}

C6H8O4 (±0.5 kcal/mol):

{"isomer": "CC(=O)OC(=C=O)CCO", "enthalpy_above_the_lowest_of_these_kcal_per_mol": 30.7}
{"isomer": "C=C[C@H](O)OC(=O)CC=O", "enthalpy_above_the_lowest_of_these_kcal_per_mol": 19.3}
{"isomer": "C=C[C@H](OC(C)=O)C(=O)O", "enthalpy_above_the_lowest_of_these_kcal_per_mol": 0.0}

C7H13BrOS (±0.2 kcal/mol):

{"isomer": "C[S@](=O)[C@H](Br)CCC1CC1", "enthalpy_above_the_lowest_of_these_kcal_per_mol": 0.0}
{"isomer": "C[S@](=O)[C@@H](Br)CCC1CC1", "enthalpy_above_the_lowest_of_these_kcal_per_mol": 0.9}

C9H8FNO3 (±0.2 kcal/mol):

{"isomer": "O=[N+]([O-])c1ccc([C@H]2O[C@@H]2CF)cc1", "enthalpy_above_the_lowest_of_these_kcal_per_mol": 0.0}
{"isomer": "O=[N+]([O-])c1ccc([C@H]2O[C@H]2CF)cc1", "enthalpy_above_the_lowest_of_these_kcal_per_mol": 0.8}

C10H12F2N2O3 (±0.7 kcal/mol):

{"isomer": "Nc1c(CC(F)F)ccc(CCO)c1[N+](=O)[O-]", "enthalpy_above_the_lowest_of_these_kcal_per_mol": 69.8}
{"isomer": "O=C(NCO)c1c(CCO)cncc1C(F)F", "enthalpy_above_the_lowest_of_these_kcal_per_mol": 11.6}
{"isomer": "CC(C)Oc1c(C(F)F)ncc(O)c1C(N)=O", "enthalpy_above_the_lowest_of_these_kcal_per_mol": 0.0}

C6H8N2O3 (±0.2 kcal/mol):

{"isomer": "C=CCC(=O)O/N=C\\C(N)=O", "enthalpy_above_the_lowest_of_these_kcal_per_mol": 3.2}
{"isomer": "C=CCC(=O)O/N=C/C(N)=O", "enthalpy_above_the_lowest_of_these_kcal_per_mol": 0.0}

C6H7N (±0.17 kcal/mol):

{"isomer": "C/C=C\\C=C/C#N", "enthalpy_above_the_lowest_of_these_kcal_per_mol": 1.6}
{"isomer": "C/C=C/C=C/C#N", "enthalpy_above_the_lowest_of_these_kcal_per_mol": 0.4}
{"isomer": "C/C=C/C=C\\C#N", "enthalpy_above_the_lowest_of_these_kcal_per_mol": 0.0}
{"isomer": "C/C=C\\C=C\\C#N", "enthalpy_above_the_lowest_of_these_kcal_per_mol": 1.7}